Distorted molecules: calculated positions (Å), relaxed positions (Å), forces (eV/Å, ±0.009) and work on the way back, half of force times distance (eV); atoms in the order of the SMILES, hydrogens last

# CS(=O)(=O)[C@H](O)/C=C/C(=O)CC#N

atom x y z x0 y0 z0 Fx Fy Fz work
C1 0.236 -1.266 2.165 0.243 -1.215 2.178 -3.971 -0.820 3.271 -0.014
S2 -0.286 -2.549 1.052 -0.244 -2.494 1.067 0.762 5.811 -1.353 0.166
O3 -1.619 -2.852 1.227 -1.640 -2.765 1.228 -3.556 -0.967 0.647 -0.004
O4 0.726 -3.462 1.086 0.725 -3.554 1.147 3.960 -4.774 0.309 0.227
C5 -0.073 -1.826 -0.647 0.001 -1.780 -0.584 1.309 1.936 0.296 0.102
O6 1.362 -1.583 -0.861 1.366 -1.612 -0.815 -1.251 -1.947 1.042 0.050
C7 -0.869 -0.514 -0.807 -0.737 -0.499 -0.727 7.310 1.065 -0.293 0.479
C8 -0.216 0.716 -0.913 -0.132 0.670 -0.951 6.016 -6.847 0.113 0.408
C9 -0.866 1.894 -1.035 -0.933 1.912 -1.060 3.430 2.933 -0.944 -0.077
O10 -2.016 1.914 -1.123 -2.142 1.929 -1.062 -6.013 1.341 -0.269 0.381
C11 0.038 3.160 -1.228 -0.149 3.218 -1.198 -6.442 0.806 3.104 0.672
C12 0.948 3.290 -0.180 0.931 3.312 -0.222 1.996 0.426 0.370 -0.020
N13 1.828 3.362 0.565 1.777 3.342 0.567 -0.043 -0.034 0.482 0.002
H14 0.192 -1.738 3.328 0.286 -1.682 3.160 0.004 1.411 -3.387 0.324
H15 -0.394 -0.361 2.022 -0.496 -0.423 2.159 -0.573 -0.941 0.622 0.101
H16 1.111 -0.805 1.975 1.225 -0.853 1.885 3.686 0.330 -0.819 0.239
H17 -0.407 -2.631 -1.291 -0.451 -2.549 -1.223 -0.346 -0.137 -0.196 -0.005
H18 1.784 -2.426 -0.508 1.797 -2.447 -0.597 -0.587 1.509 -0.688 0.011
H19 -1.816 -0.599 -0.587 -1.814 -0.542 -0.622 -5.091 -0.133 0.651 -0.020
H20 1.093 0.741 -1.036 0.944 0.728 -1.044 -4.255 -0.354 0.452 0.317
H21 0.289 3.314 -2.179 0.283 3.256 -2.200 1.968 0.063 -3.660 0.031
H22 -0.837 3.928 -1.138 -0.840 4.050 -1.085 1.687 -0.676 0.251 -0.037

Sum of the work: 3.333 eV. Energy above the relaxed shape: 3.479 eV

# COC(=O)[C@H](CC=O)C[S@@](C)=O

atom x y z x0 y0 z0 Fx Fy Fz work
C1 -1.167 3.459 -0.371 -0.998 3.440 -0.450 5.138 -0.322 -3.667 0.582
O2 -0.666 2.040 -0.730 -0.720 2.072 -0.770 -1.192 1.787 -2.408 0.109
C3 -0.794 1.165 0.191 -0.835 1.230 0.264 -2.777 2.672 7.463 0.416
O4 -1.200 1.492 1.376 -1.109 1.575 1.384 1.264 -0.921 -3.697 0.005
C5 -0.454 -0.199 -0.063 -0.505 -0.192 -0.142 -0.125 -1.058 -5.201 0.205
C6 -1.256 -1.189 0.636 -1.250 -1.168 0.753 -1.880 5.168 7.739 0.501
C7 -2.753 -1.107 0.733 -2.736 -1.059 0.586 2.375 7.732 -8.282 0.814
O8 -3.288 -0.298 -0.109 -3.271 -0.301 -0.187 0.759 -1.913 2.555 -0.090
C9 1.070 -0.384 -0.050 1.015 -0.358 -0.056 -0.108 4.393 0.184 0.060
S10 1.486 -1.789 -0.917 1.571 -1.818 -0.964 2.754 -3.808 -0.355 0.181
C11 3.288 -1.577 -0.428 3.303 -1.650 -0.527 0.840 -5.220 -1.855 0.289
O12 1.094 -3.073 -0.193 1.071 -3.016 -0.247 -0.266 1.874 -0.581 0.072
H13 -0.305 3.629 0.224 -0.297 3.804 0.297 -0.454 1.188 1.890 0.171
H14 -2.153 3.548 -0.072 -2.010 3.534 -0.065 -1.560 -0.242 0.871 -0.107
H15 -0.850 4.142 -1.299 -0.888 3.985 -1.380 -1.373 -1.943 1.503 0.118
H16 -0.806 -0.293 -1.153 -0.821 -0.314 -1.179 0.880 -0.039 0.835 -0.017
H17 -1.173 -2.127 0.476 -0.943 -2.196 0.549 2.151 -6.358 -1.157 0.424
H18 -1.022 -0.911 1.795 -1.017 -0.977 1.804 -0.069 -1.390 -2.008 0.037
H19 -3.395 -1.680 1.170 -3.339 -1.730 1.220 -3.093 -3.915 3.561 0.100
H20 1.482 -0.460 0.960 1.346 -0.453 0.980 -0.189 0.281 0.057 0.014
H21 1.567 0.728 -0.629 1.520 0.490 -0.526 -1.272 -3.673 1.591 0.549
H22 3.401 -1.736 0.631 3.395 -1.669 0.558 -0.163 0.940 0.368 0.019
H23 3.550 -0.767 -1.000 3.700 -0.725 -0.942 1.155 2.553 -0.284 0.132
H24 4.079 -2.486 -0.874 3.818 -2.504 -0.960 -2.792 2.216 0.879 0.307

Sum of the work: 4.890 eV. Energy above the relaxed shape: 5.198 eV